Calculated geometry (gas phase, Å, at the energy minimum):

26
C7H8F2N4O4S
S -1.94 0.64 -0.01
C -0.65 1.77 0.32
N 3.21 -3.49 -2.02
H 0.13 3.56 -0.74
N 2.13 -3.28 -2.61
H 0.44 -0.13 -1.52
H -0.51 2.24 -1.84
F -1.24 0.59 3.04
C 2.37 -1.65 -1.31
N 1.54 -2.11 -2.19
O 3.42 -2.41 -1.13
C -2.07 -0.37 2.54
F -1.92 -1.47 3.31
C -0.10 2.52 -0.88
C 0.75 1.50 -0.19
H -2.31 -1.51 0.75
O 3.03 -0.04 0.30
N 1.08 0.28 -0.84
C -1.68 -0.70 1.13
O -3.19 1.24 0.32
H 1.55 1.83 0.45
C 2.21 -0.38 -0.52
H -0.63 -1.00 1.08
H -0.77 2.28 1.26
H -3.10 -0.01 2.63
O -1.72 0.10 -1.33
SMILES: O=C(N[C@H]1C[C@H]1S(=O)(=O)CC(F)F)c1nnno1

22
C6H12N2O2
H -0.81 -1.22 1.46
H 2.00 -1.48 0.52
H 1.79 -1.73 -1.21
N 0.61 -2.95 0.10
H 1.78 0.96 -0.18
C 1.26 -1.70 -0.25
C -1.46 0.76 0.96
H 1.24 0.65 -1.82
C -0.38 -0.30 1.07
C -0.02 1.92 -0.73
H -0.54 -0.84 -1.00
H -1.79 1.09 1.94
C 0.25 -0.56 -0.29
N -0.94 1.91 0.25
H -2.34 0.37 0.43
O 0.06 2.89 -1.48
H 0.04 -3.28 -0.67
C 0.90 0.73 -0.79
H -1.48 3.48 -0.54
O -1.85 2.96 0.20
H 0.39 0.03 1.76
H 1.29 -3.67 0.27
SMILES: NC[C@H]1CCN(O)C(=O)C1